Conformers of O=C(O[C@@H]1N[C@@H](O)O[C@@H]2NCNC[C@H]12)c1ccsn1 (calculated, isolated molecules, atoms numbered as in the SMILES, hydrogens last, ±0.1 kcal/mol)

conformer: shape | energy above the lowest (kcal/mol)
1: O1-C2-O3-C4 1°; C2-O3-C4-N5 -156°; N5-C6-O7-H23 175°; O1-C2-C15-C16 4°; O3 on C4 equatorial; O7 on C6 axial; N10 on C9 equatorial; C13 on C14 axial; O8 on C9 axial; C4 on C14 equatorial | 0.00
2: O1-C2-O3-C4 2°; C2-O3-C4-N5 -70°; N5-C6-O7-H23 -177°; O1-C2-C15-C16 -2°; O3 on C4 equatorial; O7 on C6 axial; N10 on C9 equatorial; C13 on C14 axial; O8 on C9 axial; C4 on C14 equatorial; hydrogen bond N5-H···O1 2.30 Å | 0.13
3: O1-C2-O3-C4 0°; C2-O3-C4-N5 47°; N5-C6-O7-H23 -45°; O1-C2-C15-C16 -2°; O3 on C4 equatorial; O7 on C6 axial; N10 on C9 equatorial; C13 on C14 axial; O8 on C9 axial; C4 on C14 equatorial; hydrogen bond N5-H···O1 2.09 Å | 1.82
4: O1-C2-O3-C4 -1°; C2-O3-C4-N5 -160°; N5-C6-O7-H23 -179°; O1-C2-C15-C16 -178°; O3 on C4 equatorial; O7 on C6 axial; N10 on C9 equatorial; C13 on C14 axial; O8 on C9 axial; C4 on C14 equatorial | 2.95
5: O1-C2-O3-C4 1°; C2-O3-C4-N5 -161°; N5-C6-O7-H23 54°; O1-C2-C15-C16 -1°; O3 on C4 equatorial; O7 on C6 axial; N10 on C9 equatorial; C13 on C14 axial; O8 on C9 axial; C4 on C14 equatorial | 5.16